**Conformers of O[C@H](c1cccnn1)c1ccnc(Oc2ccc3nn[nH]c3c2)n1 (computed, gas phase, atoms numbered as in the SMILES, hydrogens last, ±0.1 kcal/mol)**

{"conformer": "1", "shape": "H25-O1-C2-C3 16°; O1-C2-C3-C4 163°; O1-C2-C9-C10 -10°; N12-C13-O14-C15 166°; C13-O14-C15-C16 98°; hydrogen bond O1-H···N8 1.96 Å", "energy_above_the_lowest_kcal_per_mol": 0.00}
{"conformer": "2", "shape": "H25-O1-C2-C3 11°; O1-C2-C3-C4 167°; O1-C2-C9-C10 -2°; N12-C13-O14-C15 164°; C13-O14-C15-C16 -77°; hydrogen bond O1-H···N8 1.94 Å", "energy_above_the_lowest_kcal_per_mol": 0.53}
{"conformer": "3", "shape": "H25-O1-C2-C3 10°; O1-C2-C3-C4 168°; O1-C2-C9-C10 -2°; N12-C13-O14-C15 163°; C13-O14-C15-C16 -72°; hydrogen bond O1-H···N8 1.93 Å", "energy_above_the_lowest_kcal_per_mol": 0.55}
{"conformer": "4", "shape": "H25-O1-C2-C3 118°; O1-C2-C3-C4 -19°; O1-C2-C9-C10 -173°; N12-C13-O14-C15 -2°; C13-O14-C15-C16 -75°; hydrogen bond O1-H···N24 1.94 Å", "energy_above_the_lowest_kcal_per_mol": 2.32}
{"conformer": "5", "shape": "H25-O1-C2-C3 126°; O1-C2-C3-C4 -19°; O1-C2-C9-C10 -179°; N12-C13-O14-C15 174°; C13-O14-C15-C16 -72°; hydrogen bond O1-H···N24 1.94 Å", "energy_above_the_lowest_kcal_per_mol": 2.55}